**Vibrations of Cl[C@@H](Br)CCc1ccco1, C7H8BrClO (computed, isolated molecules, harmonic)**

Frequencies (harmonic, cm-1): 30, 42, 58, 147, 193, 221, 286, 338, 366, 476, 579, 610, 638, 698, 749, 776, 819, 874, 883, 899, 934, 965, 1018, 1034, 1100, 1110, 1154, 1183, 1223, 1228, 1245, 1283, 1320, 1364, 1387, 1425, 1478, 1483, 1552, 1647, 3054, 3058, 3107, 3120, 3148, 3258, 3269, 3292
Zero-point energy: 86.0 kcal/mol
Entropy at 298.15 K (vibrations below 60 cm^-1 counted as 60): 426.9 J/(mol K)
Rotational constants (GHz): 1.267, 0.479, 0.408